Reaction thermochemistry (computed, isolated molecules, 298.15 K, ±3 kJ/mol):

reaction: type; ΔH (kJ/mol); Gibbs energy of reaction (kJ/mol)
CC(=O)n1ncnc1O + ClCl = O=C(CCl)n1ncnc1O + Cl: chlorination of a saturated carbon; -91; -89
CC(=O)n1ncnc1O + O[N+](=O)[O-] = CC(=O)n1nc([N+](=O)[O-])nc1O + O: nitration of the aromatic ring with nitric acid; -86; -80
CC(=O)n1ncnc1O + O = CC(O)(O)n1ncnc1O: hydration of the carbonyl group; 13; 61
CC(=O)n1ncnc1O + CN = CN=C(C)n1ncnc1O + O: imine formation with methylamine; 39; 43
CC(=O)n1ncnc1O + C = CC + O=Cn1ncnc1O: exchange of groups with methane; 50; 48
CC(=O)n1ncnc1O + C#N = CC(O)(C#N)n1ncnc1O: addition of hydrogen cyanide to the carbonyl group; 11; 57
CC(=O)n1ncnc1O + [H][H] = CC(O)n1ncnc1O: hydrogenation of the C=O bond; -31; 4
CC(=O)n1ncnc1O + CO = COC(C)(O)n1ncnc1O: addition of methanol to the carbonyl group; -9; 46
C=C(C)C(O)(C#N)CN + Cl = CC(C)(Cl)C(O)(C#N)CN: addition of hydrogen chloride to the C=C bond; -69; -21
C=C(C)C(O)(C#N)CN + C=CC=C = CC1(C(O)(C#N)CN)CC=CCC1: Diels-Alder reaction with 1,3-butadiene; -162; -96
C=C(C)C(O)(C#N)CN + Br = CC(C)(Br)C(O)(C#N)CN: addition of hydrogen bromide to the C=C bond; -76; -28
C=C(C)C(O)(C#N)CN + Cl = CC(CCl)C(O)(C#N)CN: addition of hydrogen chloride to the C=C bond; -56; -9
C=C(C)C(O)(C#N)CN + ClCl = C=C(C)C(O)(C#N)C(N)Cl + Cl: chlorination of a saturated carbon; -132; -129
C=C(C)C(O)(C#N)CN = C=C(C)C(C#N)=CN + O: loss of water; -14; -62
C=C(C)C(O)(C#N)CN + O = CC(C)(O)C(O)(C#N)CN: addition of water to the C=C bond; -63; -10
C=C(C)C(O)(C#N)CN + ClCl = C=C(CCl)C(O)(C#N)CN + Cl: chlorination of a saturated carbon; -111; -108
CSc1nnn[nH]1 + OO = CS(=O)c1nnn[nH]1 + O: oxidation of the sulfur atom with hydrogen peroxide; -195; -188
CSc1nnn[nH]1 + ClCl = ClCSc1nnn[nH]1 + Cl: chlorination of a saturated carbon; -101; -98
O=C(O)CSCS + ClCl = O=C(O)CSC(S)Cl + Cl: chlorination of a saturated carbon; -105; -103
O=C(O)CSCS = CSCS + O=C=O: loss of carbon dioxide; -32; -79
O=C(O)CSCS + C = CCSCS + O=CO: exchange of groups with methane; 34; 24
O=C(O)CSCS + CO = COC(=O)CSCS + O: esterification with methanol; -23; -17
O=C(O)CSCS + ClCl = O=C(O)C(Cl)SCS + Cl: chlorination of a saturated carbon; -97; -97
O=C(O)CSCS + OO = O=C(O)CS(=O)CS + O: oxidation of the sulfur atom with hydrogen peroxide; -218; -211
O=C(O)CSCS + CN = CNC(=O)CSCS + O: condensation of the acid with methylamine; -30; -30
O=C(O)CSCS + C = CC(=O)O + CSCS: exchange of groups with methane; 6; -8
c1ncc2c(n1)OCC2 + ClCl = Clc1ncnc2c1CCO2 + Cl: chlorination of the aromatic ring; -132; -131
c1ncc2c(n1)OCC2 + ClCl = ClC1Cc2cncnc2O1 + Cl: chlorination of a saturated carbon; -130; -127
c1ncc2c(n1)OCC2 + O[N+](=O)[O-] = O=[N+]([O-])c1ncnc2c1CCO2 + O: nitration of the aromatic ring with nitric acid; -117; -112
c1ncc2c(n1)OCC2 + O[N+](=O)[O-] = O=[N+]([O-])c1ncc2c(n1)OCC2 + O: nitration of the aromatic ring with nitric acid; -103; -98
c1ncc2c(n1)OCC2 + ClCl = ClC1COc2ncncc21 + Cl: chlorination of a saturated carbon; -118; -116
c1ncc2c(n1)OCC2 + ClCl = Clc1ncc2c(n1)OCC2 + Cl: chlorination of the aromatic ring; -124; -122
C=CC(=C)c1cccs1 + Cl = C=C(c1cccs1)C(C)Cl: addition of hydrogen chloride to the C=C bond; -57; -12
C=CC(=C)c1cccs1 + ClCl = C=CC(=C)c1ccc(Cl)s1 + Cl: chlorination of the aromatic ring; -106; -104
C=CC(=C)c1cccs1 + O = C=C(c1cccs1)C(C)O: addition of water to the C=C bond; -41; 6
C=CC(=C)c1cccs1 + [H][H] = C=CC(C)c1cccs1: hydrogenation of the C=C bond; -102; -66
C=CC(=C)c1cccs1 + O = C=CC(C)(O)c1cccs1: addition of water to the C=C bond; -29; 18
C=CC(=C)c1cccs1 + C=C = C1=C(c2cccs2)CCCC1: Diels-Alder reaction with ethylene; -179; -122
C=CC(=C)c1cccs1 + O[N+](=O)[O-] = C=CC(=C)c1sccc1[N+](=O)[O-] + O: nitration of the aromatic ring with nitric acid; -114; -108
C=CC(=C)c1cccs1 + C=CC=C = C=CC1(c2cccs2)CC=CCC1: Diels-Alder reaction with 1,3-butadiene; -144; -80
O=Cc1ccccc1O + O[N+](=O)[O-] = O=Cc1cccc([N+](=O)[O-])c1O + O: nitration of the aromatic ring with nitric acid; -105; -101
O=Cc1ccccc1O + O = Oc1ccccc1C(O)O: hydration of the carbonyl group; 4; 50
O=Cc1ccccc1O + [H][H] = OCc1ccccc1O: hydrogenation of the C=O bond; -45; -10
O=Cc1ccccc1O + OO = O=C(O)c1ccccc1O + O: oxidation of the C(=O)-H group with hydrogen peroxide; -362; -356
O=Cc1ccccc1O + ClCl = O=Cc1ccc(Cl)cc1O + Cl: chlorination of the aromatic ring; -122; -120
O=Cc1ccccc1O + O[N+](=O)[O-] = O=Cc1ccc([N+](=O)[O-])cc1O + O: nitration of the aromatic ring with nitric acid; -118; -112
O=Cc1ccccc1O + NO = ON=Cc1ccccc1O + O: oxime formation; -48; -43
O=Cc1ccccc1O + C = C=O + Cc1ccccc1O: exchange of groups with methane; 77; 67
NN1CCC(C(=O)O)C1 + ClCl = NN1CCC(Cl)(C(=O)O)C1 + Cl: chlorination of a saturated carbon; -112; -113
NN1CCC(C(=O)O)C1 + C = CC1CCN(N)C1 + O=CO: exchange of groups with methane; 39; 27
NN1CCC(C(=O)O)C1 = NN1CCCC1 + O=C=O: loss of carbon dioxide; -23; -71
NN1CCC(C(=O)O)C1 + CO = COC(=O)C1CCN(N)C1 + O: esterification with methanol; -22; -20
NN1CCC(C(=O)O)C1 + ClCl = NN1CC(Cl)C(C(=O)O)C1 + Cl: chlorination of a saturated carbon; -122; -122
NN1CCC(C(=O)O)C1 + CN = CNC(=O)C1CCN(N)C1 + O: condensation of the acid with methylamine; -34; -34
CC(C=O)C1CC1 + [H][H] = CC(C)C(C)C=O: opening of the three-membered ring with hydrogen; -154; -120
CC(C=O)C1CC1 + CN = CN=CC(C)C1CC1 + O: imine formation with methylamine; -20; -15
CC(C=O)C1CC1 + [H][H] = CCCC(C)C=O: opening of the three-membered ring with hydrogen; -149; -117
CC(C=O)C1CC1 + C#N = CC(C(O)C#N)C1CC1: addition of hydrogen cyanide to the carbonyl group; -62; -14
CC(C=O)C1CC1 + NO = CC(C=NO)C1CC1 + O: oxime formation; -54; -48
CC(C=O)C1CC1 + ClCl = CC(Cl)(C=O)C1CC1 + Cl: chlorination of a saturated carbon; -129; -125
CC(C=O)C1CC1 + O = CC(C(O)O)C1CC1: hydration of the carbonyl group; -33; 17
CC(C=O)C1CC1 + [H][H] = CC(CO)C1CC1: hydrogenation of the C=O bond; -73; -35
BrCCCCCBr + ClCl = ClC(CBr)CCCBr + Cl: chlorination of a saturated carbon; -127; -123
BrCCCCCBr + ClCl = ClC(CCBr)CCBr + Cl: chlorination of a saturated carbon; -134; -131
BrCCCCCBr = C=CCCCBr + Br: loss of hydrogen bromide; 69; 23
BrCCCCCBr + N = NCCCCCBr + Br: exchange of bromine for amino; 26; 24
BrCCCCCBr + Cl = ClCCCCCBr + Br: exchange of bromine for chlorine; 10; 9
BrCCCCCBr + C = CBr + CCCCCBr: exchange of groups with methane; 19; 10
BrCCCCCBr + C = CCBr + CCCCBr: exchange of groups with methane; 12; 0
COC1CCCC(F)C1 + ClCl = COC1CCCC(F)C1Cl + Cl: chlorination of a saturated carbon; -121; -117
COC1CCCC(F)C1 + ClCl = COC1CCCC(F)(Cl)C1 + Cl: chlorination of a saturated carbon; -138; -134
CCCN=CC[N+](=O)[O-] + ClCl = CCCN=CC(Cl)[N+](=O)[O-] + Cl: chlorination of a saturated carbon; -100; -98
CCCN=CC[N+](=O)[O-] + 3 [H][H] = CCCN=CCN + 2 O: reduction of the nitro group with hydrogen; -442; -430
CCCN=CC[N+](=O)[O-] + ClCl = CC(Cl)CN=CC[N+](=O)[O-] + Cl: chlorination of a saturated carbon; -131; -128
CCCN=CC[N+](=O)[O-] + [H][H] = CCCNCC[N+](=O)[O-]: hydrogenation of the C=N bond; -93; -55
CCCN=CC[N+](=O)[O-] + C = CC + CCN=CC[N+](=O)[O-]: exchange of groups with methane; 12; 8